Calculated heats of reaction (gas phase, 298.15 K, ±0.7 kcal/mol)

reaction                                                                                                          type                                                   ΔH (kcal/mol)
CCCS(=O)(=O)NCC(C)C + chlorine (ClCl) -> CCCS(=O)(=O)NCC(C)CCl + hydrogen chloride (Cl)                           chlorination of a saturated carbon                     -28.8
CCCS(=O)(=O)NCC(C)C + methane (C) -> propane (CCC) + CCCS(=O)(=O)NCC                                              exchange of groups with methane                        4.8
CCCS(=O)(=O)NCC(C)C + chlorine (ClCl) -> CCCS(=O)(=O)NCC(C)(C)Cl + hydrogen chloride (Cl)                         chlorination of a saturated carbon                     -33.5
CP(C)(=O)CC1CCC1 + hydrogen ([H][H]) -> CCC(C)CP(C)(C)=O                                                          opening of the four-membered ring with hydrogen        -34.5
CP(C)(=O)CC1CCC1 + chlorine (ClCl) -> CP(C)(=O)CC1CC(Cl)C1 + hydrogen chloride (Cl)                               chlorination of a saturated carbon                     -32.0
CP(C)(=O)CC1CCC1 + chlorine (ClCl) -> CP(C)(=O)CC1CCC1Cl + hydrogen chloride (Cl)                                 chlorination of a saturated carbon                     -33.0
CP(C)(=O)CC1CCC1 + methane (C) -> methylcyclobutane (CC1CCC1) + trimethylphosphine oxide (CP(C)(C)=O)             exchange of groups with methane                        1.9
C=Cc1cccc(C(=O)OCBr)c1 + water (O) -> CC(O)c1cccc(C(=O)OCBr)c1                                                    addition of water to the C=C bond                      -8.3
C=Cc1cccc(C(=O)OCBr)c1 + hydrogen chloride (Cl) -> CC(Cl)c1cccc(C(=O)OCBr)c1                                      addition of hydrogen chloride to the C=C bond          -13.9
C=Cc1cccc(C(=O)OCBr)c1 + chlorine (ClCl) -> C=Cc1cc(C(=O)OCBr)ccc1Cl + hydrogen chloride (Cl)                     chlorination of the aromatic ring                      -26.9
C=Cc1cccc(C(=O)OCBr)c1 + methane (C) -> C=Cc1cccc(C)c1 + O=COCBr                                                  exchange of groups with methane                        12.4
C#CCP(=O)(O)O + chlorine (ClCl) -> C#CC(Cl)P(=O)(O)O + hydrogen chloride (Cl)                                     chlorination of a saturated carbon                     -21.4
C#CCP(=O)(O)O + methane (C) -> acetylene (C#C) + CCP(=O)(O)O                                                      exchange of groups with methane                        4.6
C#CCP(=O)(O)O + methane (C) -> propyne (C#CC) + methylphosphonic acid (CP(=O)(O)O)                                exchange of groups with methane                        -1.7
C#CCP(=O)(O)O + hydrogen ([H][H]) -> C=CCP(=O)(O)O                                                                hydrogenation of the C#C bond to C=C                   -42.1
CC(=O)Nc1ccc(NC(C)=O)[nH]1 + water (O) -> CC(=O)Nc1ccc(N)[nH]1 + acetic acid (CC(=O)O)                            hydrolysis of the C(=O)-N bond                         4.0
CC(=O)Nc1ccc(NC(C)=O)[nH]1 + nitric acid (O[N+](=O)[O-]) -> CC(=O)Nc1cc([N+](=O)[O-])c(NC(C)=O)[nH]1 + water (O)  nitration of the aromatic ring with nitric acid        -37.5
CC(=O)Nc1ccc(NC(C)=O)[nH]1 + methane (C) -> ethane (CC) + CC(=O)Nc1ccc(NC=O)[nH]1                                 exchange of groups with methane                        8.9
CC(=O)Nc1ccc(NC(C)=O)[nH]1 + chlorine (ClCl) -> CC(=O)Nc1ccc(NC(=O)CCl)[nH]1 + hydrogen chloride (Cl)             chlorination of a saturated carbon                     -27.0
C=Cc1coc(S(C)(=O)=O)n1 + chlorine (ClCl) -> C=Cc1coc(S(=O)(=O)CCl)n1 + hydrogen chloride (Cl)                     chlorination of a saturated carbon                     -21.8
C=Cc1coc(S(C)(=O)=O)n1 + methane (C) -> ethylene (C=C) + Cc1coc(S(C)(=O)=O)n1                                     exchange of groups with methane                        6.5
C=Cc1coc(S(C)(=O)=O)n1 + bromine (BrBr) -> CS(=O)(=O)c1nc(C(Br)CBr)co1                                            addition of bromine to the C=C bond                    -25.0
C=Cc1coc(S(C)(=O)=O)n1 + hydrogen chloride (Cl) -> CC(Cl)c1coc(S(C)(=O)=O)n1                                      addition of hydrogen chloride to the C=C bond          -12.7
NC(=O)C1CC(S)CO1 + chlorine (ClCl) -> NC(=O)C1CC(S)C(Cl)O1 + hydrogen chloride (Cl)                               chlorination of a saturated carbon                     -34.1
NC(=O)C1CC(S)CO1 + methane (C) -> CC1CC(S)CO1 + formamide (NC=O)                                                  exchange of groups with methane                        9.0
NC(=O)C1CC(S)CO1 + water (O) -> ammonia (N) + O=C(O)C1CC(S)CO1                                                    hydrolysis of the C(=O)-N bond                         4.3
NC(=O)C1CC(S)CO1 + chlorine (ClCl) -> NC(=O)C1CC(S)(Cl)CO1 + hydrogen chloride (Cl)                               chlorination of a saturated carbon                     -28.4
C=Cc1ccc(SC)nn1 + 1,3-butadiene (C=CC=C) -> CSc1ccc(C2CC=CCC2)nn1                                                 Diels-Alder reaction with 1,3-butadiene                -38.0
C=Cc1ccc(SC)nn1 + hydrogen chloride (Cl) -> CSc1ccc(CCCl)nn1                                                      addition of hydrogen chloride to the C=C bond          -13.5
C=Cc1ccc(SC)nn1 + water (O) -> CSc1ccc(C(C)O)nn1                                                                  addition of water to the C=C bond                      -11.5
C=Cc1ccc(SC)nn1 + bromine (BrBr) -> CSc1ccc(C(Br)CBr)nn1                                                          addition of bromine to the C=C bond                    -26.1
C1CC2SCSC2N1 + hydrogen peroxide (OO) -> O=S1CSC2NCCC21 + water (O)                                               oxidation of the sulfur atom with hydrogen peroxide    -51.8
C1CC2SCSC2N1 + chlorine (ClCl) -> ClC1CNC2SCSC12 + hydrogen chloride (Cl)                                         chlorination of a saturated carbon                     -29.8
C1CC2SCSC2N1 + chlorine (ClCl) -> ClC12NCCC1SCS2 + hydrogen chloride (Cl)                                         chlorination of a saturated carbon                     -30.4
C1CC2SCSC2N1 + hydrogen peroxide (OO) -> O=S1CSC2CCNC21 + water (O)                                               oxidation of the sulfur atom with hydrogen peroxide    -51.0
CS(=O)(=O)CC=C=CC(=O)O + methane (C) -> CC=C=CCS(C)(=O)=O + formic acid (O=CO)                                    exchange of groups with methane                        8.0
CS(=O)(=O)CC=C=CC(=O)O + bromine (BrBr) -> CS(=O)(=O)CC(Br)C(Br)=CC(=O)O                                          addition of bromine to the C=C bond                    -33.2
CS(=O)(=O)CC=C=CC(=O)O + hydrogen chloride (Cl) -> CS(=O)(=O)CC(Cl)C=CC(=O)O                                      addition of hydrogen chloride to the C=C bond          -24.4
CS(=O)(=O)CC=C=CC(=O)O + 1,3-butadiene (C=CC=C) -> CS(=O)(=O)CC1CC=CCC1=CC(=O)O                                   Diels-Alder reaction with 1,3-butadiene                -53.0
CP(C)NC(=O)NC=O + water (O) -> CP(C)N + O=CNC(=O)O                                                                hydrolysis of the C(=O)-N bond                         6.4
CP(C)NC(=O)NC=O + water (O) -> CP(C)NC(N)=O + formic acid (O=CO)                                                  hydrolysis of the C(=O)-N bond                         2.3
CP(C)NC(=O)NC=O + hydrogen peroxide (OO) -> CP(C)NC(=O)NC(=O)O + water (O)                                        oxidation of the C(=O)-H group with hydrogen peroxide  -83.9
CP(C)NC(=O)NC=O + chlorine (ClCl) -> CP(CCl)NC(=O)NC=O + hydrogen chloride (Cl)                                   chlorination of a saturated carbon                     -25.7
CCc1ccc(-c2ccco2)s1 + nitric acid (O[N+](=O)[O-]) -> CCc1cc([N+](=O)[O-])c(-c2ccco2)s1 + water (O)                nitration of the aromatic ring with nitric acid        -27.2
CCc1ccc(-c2ccco2)s1 + chlorine (ClCl) -> ClCCc1ccc(-c2ccco2)s1 + hydrogen chloride (Cl)                           chlorination of a saturated carbon                     -28.4
CCc1ccc(-c2ccco2)s1 + chlorine (ClCl) -> CCc1cc(Cl)c(-c2ccco2)s1 + hydrogen chloride (Cl)                         chlorination of the aromatic ring                      -28.2
CCc1ccc(-c2ccco2)s1 + chlorine (ClCl) -> CCc1ccc(-c2cc(Cl)co2)s1 + hydrogen chloride (Cl)                         chlorination of the aromatic ring                      -26.1